# Enthalpies of isomers, computed (gas phase, 298.15 K)

## C6H10O2S2 (±1.9 kJ/mol)

isomer: ΔH relative to the lowest isomer listed (kJ/mol)
C=C(C)CC(=S)S(C)(=O)=O: 0
CSCC#CCS(C)(=O)=O: 49
C=CS[C@H](C=C)S(C)(=O)=O: 14

## C8H14N2O2 (±0.9 kJ/mol)

O/N=C/[C@H]1NC[C@H]2CCCO[C@@H]21: 5
O/N=C/[C@H]1NC[C@H]2CCCO[C@H]21: 0
O/N=C/[C@H]1NC[C@@H]2CCCO[C@H]21: 7
O/N=C/[C@H]1NC[C@@H]2CCCO[C@@H]21: 7

## C17H28N2O2S (±4 kJ/mol)

CC(=O)[C@]12NCCCC[C@H]1CN[C@@H]1[C@H](C=O)CSCCC[C@H]12: 85
CSc1nc(O)cn1[C@H](C)CCC(=O)C1CCCCCCC1: 0
CC(=O)NC1CCN(/C=C\[C@H]2CC[C@H]3CSCC[C@@H]3O2)CC1: 2
C#C[C@H]1[C@H](C(N)=O)CCC[C@@H]1OCCS[C@H]1CCCNCC1: 147

## C11H21BO2S (±1 kJ/mol)

OB(O)CC[C@H]1CC[C@H]2CCSC[C@H]2C1: 45
OB(O)CC[C@H]1CC[C@@H]2CCSC[C@H]2C1: 0
OB(O)CC[C@H]1CC[C@@H]2CCSC[C@@H]2C1: 12
OB(O)CC[C@H]1CC[C@H]2CCSC[C@@H]2C1: 7